Electron affinities of radicals (computed, isolated molecules, 298.15 K, ±2 kJ/mol):

radical	anion	electron affinity (kJ/mol)
[C]#CCC(=O)N=C[N+](=O)[O-]	[C-]#CCC(=O)N=C[N+](=O)[O-]	370
C#C[CH]C(=O)N=C[N+](=O)[O-]	C#C[CH-]C(=O)N=C[N+](=O)[O-]	291
[C]#CCC(=O)N=C[Si](C)(C)C	[C-]#CCC(=O)N=C[Si](C)(C)C	342
[C]#CCC=NC(=O)CB(O)O	[C-]#CCC=NC(=O)CB(O)O	363
C#CCC=NC(=O)[CH]B(O)O	C#CCC=NC(=O)[CH-]B(O)O	278
C#CCC=NC(=O)CB([O])O	C#CCC=NC(=O)CB([O-])O	361
[C]#CCC=NC(=O)CC1CC1	[C-]#CCC=NC(=O)CC1CC1	337
C#CCC=NC(=O)[CH]C1CC1	C#CCC=NC(=O)[CH-]C1CC1	190
[C]#CCC=NC(C)=O	[C-]#CCC=NC(C)=O	330
C#CCC=NC([CH2])=O	C#CCC=NC([CH2-])=O	209
[C]#CCCC(=O)N=Cc1ccc(C)cc1	[C-]#CCCC(=O)N=Cc1ccc(C)cc1	302
C#CC[CH]C(=O)N=Cc1ccc(C)cc1	C#CC[CH-]C(=O)N=Cc1ccc(C)cc1	220
[C]#CCCC(=O)N=Cc1ccncc1	[C-]#CCCC(=O)N=Cc1ccncc1	343
C#CC[CH]C(=O)N=Cc1ccncc1	C#CC[CH-]C(=O)N=Cc1ccncc1	247
C=C(C)[CH]C(=O)N=CC=O	C=C(C)[CH-]C(=O)N=CC=O	246